Distorted molecules: computed positions (nm), displacements from the relaxed shape (nm), forces (kJ/mol/nm, ±9) and work on the way back, half of force times distance (kJ/mol); atoms in the order of the SMILES, hydrogens last

Cc1ccc(C(=S)CN(C)C)cc1

28
positions, displacements, forces, work
C -0.2760 -0.2380 -0.2563 0.0000 0.0000 0.0000 89 -78 -37 0.0
C -0.2040 -0.1324 -0.1777 0.0000 0.0000 0.0000 -309 -728 -550 0.0
C -0.2756 -0.0387 -0.1024 0.0000 0.0000 0.0000 -1163 -3947 -2930 0.0
C -0.1992 0.0459 -0.0426 0.0113 -0.0145 -0.0114 -5295 7910 6194 122.6
C -0.0705 0.0691 -0.0316 0.0000 0.0000 0.0000 4121 -959 -879 0.0
C -0.0015 0.1769 0.0411 0.0000 0.0000 0.0000 -401 194 121 0.0
S -0.0777 0.3113 0.0944 0.0000 0.0000 0.0000 -31 -124 -60 0.0
C 0.1478 0.1635 0.0630 0.0000 0.0000 0.0000 -19 -93 -31 0.0
N 0.1848 0.0401 0.1307 0.0000 0.0000 0.0000 -22 15 -26 0.0
C 0.1289 0.0363 0.2647 0.0000 0.0000 0.0000 0 -11 32 0.0
C 0.3294 0.0295 0.1363 0.0000 0.0000 0.0000 17 -11 25 0.0
C 0.0012 -0.0260 -0.1050 0.0000 0.0000 0.0000 929 -129 -130 0.0
C -0.0651 -0.1242 -0.1776 0.0000 0.0000 0.0000 81 -42 -44 0.0
H -0.3351 -0.1930 -0.3361 0.0000 0.0000 0.0000 -3 7 4 0.0
H -0.2060 -0.3079 -0.3014 0.0000 0.0000 0.0000 -18 -32 -21 0.0
H -0.3445 -0.2941 -0.1927 0.0000 0.0000 0.0000 16 18 -5 0.0
H -0.3837 -0.0439 -0.1000 0.0000 0.0000 0.0000 137 283 214 0.0
H -0.2668 0.1328 0.0260 0.0000 0.0000 0.0000 1805 -2215 -1762 0.0
H 0.1971 0.1649 -0.0346 0.0000 0.0000 0.0000 10 -4 -8 0.0
H 0.1817 0.2521 0.1183 0.0000 0.0000 0.0000 -24 7 -7 0.0
H 0.0202 0.0401 0.2602 0.0000 0.0000 0.0000 -3 1 -6 0.0
H 0.1638 0.1203 0.3267 0.0000 0.0000 0.0000 -5 -1 -2 0.0
H 0.1578 -0.0569 0.3130 0.0000 0.0000 0.0000 3 8 -9 0.0
H 0.3572 -0.0632 0.1861 0.0000 0.0000 0.0000 -8 14 -10 0.0
H 0.3753 0.1133 0.1911 0.0000 0.0000 0.0000 3 -10 -8 0.0
H 0.3703 0.0282 0.0353 0.0000 0.0000 0.0000 3 3 -12 0.0
H 0.1090 -0.0242 -0.1052 0.0000 0.0000 0.0000 107 -91 -75 0.0
H -0.0075 -0.1959 -0.2347 0.0000 0.0000 0.0000 -19 13 20 0.0

Sum of the work: 122.6 kJ/mol. Energy above the relaxed shape: 134.7 kJ/mol

CS(=O)(=O)OC/C=C/CCO

23
positions, displacements, forces, work
C 0.1768 0.3007 0.1030 0.0006 -0.0054 0.0028 379 -438 -2941 2.8
S 0.0804 0.1704 0.0184 -0.0077 -0.0024 -0.0099 2553 922 4585 33.6
O -0.0222 0.1446 0.1183 0.0029 0.0006 0.0077 -58 -282 -2081 8.2
O 0.0655 0.1931 -0.1213 -0.0022 -0.0029 -0.0103 -578 -331 260 0.2
O 0.2050 0.0613 0.0472 0.0069 0.0000 0.0005 -2134 236 -1214 7.7
C 0.1848 -0.0511 -0.0440 -0.0052 0.0024 0.0002 3526 3136 -1695 5.6
C 0.0786 -0.1302 -0.0223 0.0078 0.0075 -0.0076 -8267 -6336 3417 69.0
C -0.0374 -0.1497 -0.0959 -0.0027 -0.0079 0.0003 6241 5445 -2010 30.2
C -0.1570 -0.2064 -0.0646 0.0050 0.0069 0.0007 -7149 -5494 -825 37.1
C -0.2822 -0.1235 -0.0135 -0.0152 -0.0078 -0.0020 9231 6393 253 95.3
O -0.2350 -0.0554 0.1196 -0.0017 0.0104 0.0037 -1059 -1192 -1468 8.0
H 0.2044 0.2720 0.2015 0.0005 -0.0063 0.0001 218 -448 421 -1.5
H 0.1234 0.3905 0.0999 0.0154 -0.0002 -0.0013 -1340 1130 331 10.6
H 0.2576 0.3231 0.0315 -0.0060 -0.0041 -0.0079 278 -447 698 2.7
H 0.1847 -0.0121 -0.1450 -0.0033 0.0034 0.0011 37 182 -305 -0.1
H 0.2687 -0.1102 -0.0336 -0.0150 -0.0052 -0.0081 2229 -747 312 16.0
H 0.0678 -0.1999 0.0743 -0.0022 -0.0077 -0.0046 901 1758 -1555 4.2
H -0.0258 -0.0812 -0.1885 0.0065 0.0010 -0.0015 -898 -1154 952 4.2
H -0.2097 -0.2648 -0.1656 -0.0084 -0.0034 -0.0106 1502 1542 2121 20.2
H -0.1558 -0.2970 0.0026 -0.0106 -0.0068 -0.0076 578 1022 -215 5.7
H -0.3602 -0.1739 0.0055 0.0016 -0.0061 0.0056 -5309 -3726 1438 -11.1
H -0.2973 -0.0370 -0.0793 -0.0153 -0.0028 0.0038 -375 -543 -93 -3.5
H -0.1682 0.0145 0.1040 -0.0049 0.0147 -0.0029 -507 -627 -387 2.8

Sum of the work: 348.1 kJ/mol. Energy above the relaxed shape: 348.7 kJ/mol

C1=CC(c2cccs2)C=C1

18
positions, displacements, forces, work
C 0.1388 -0.0338 0.2371 0.0000 0.0000 0.0000 181 6 162 0.0
C 0.0690 -0.1047 0.1467 0.0000 0.0000 0.0000 6 79 32 0.0
C -0.0378 -0.0176 0.0856 0.0000 0.0000 0.0000 34 -38 37 0.0
C -0.0359 -0.0117 -0.0643 0.0000 0.0000 0.0000 9 16 4 0.0
C -0.1355 -0.0473 -0.1509 0.0000 0.0000 0.0000 -18 1 -12 0.0
C -0.1001 -0.0284 -0.2875 0.0000 0.0000 0.0000 9 2 39 0.0
C 0.0261 0.0214 -0.3016 0.0000 0.0000 0.0000 11 -1 -26 0.0
S 0.1022 0.0453 -0.1500 0.0000 0.0000 0.0000 6 6 -4 0.0
C -0.0149 0.1147 0.1542 0.0000 0.0000 0.0000 -18 361 128 0.0
C 0.0864 0.1033 0.2418 0.0000 0.0000 0.0000 1409 2962 2397 0.0
H 0.2208 -0.0703 0.2970 0.0000 0.0000 0.0000 -4 5 2 0.0
H 0.0839 -0.2079 0.1192 0.0000 0.0000 0.0000 9 -2 6 0.0
H -0.1363 -0.0563 0.1144 0.0000 0.0000 0.0000 14 15 7 0.0
H -0.2308 -0.0855 -0.1175 0.0000 0.0000 0.0000 2 0 -1 0.0
H -0.1651 -0.0506 -0.3706 0.0000 0.0000 0.0000 -7 -4 -12 0.0
H 0.0784 0.0452 -0.3927 0.0000 0.0000 0.0000 -6 -3 16 0.0
H -0.0735 0.2028 0.1332 0.0000 0.0000 0.0000 7 -20 -5 0.0
H 0.1357 0.2049 0.3249 0.0114 0.0235 0.0192 -1645 -3385 -2771 75.8

Sum of the work: 75.8 kJ/mol. Energy above the relaxed shape: 101.7 kJ/mol